Electron affinities of radicals, calculated (gas phase, 298.15 K, from a machine-learned potential, ±2 kJ/mol)

| radical | anion | electron affinity (kJ/mol) |
| --- | --- | --- |
| CN(CCN)C(=O)[CH]O | CN(CCN)C(=O)[CH-]O | 121.4 |
| CN(CCN)C(=O)C[O] | CN(CCN)C(=O)C[O-] | 256.4 |